Bond lengths and angles, computed (isolated molecules, atoms numbered as in the SMILES, hydrogens last):

**O=C[C@H](CCc1ccccc1)N=O**

| bond | length (Å) |
| --- | --- |
| O1=C2 | 1.206 |
| C2-C3 | 1.506 |
| C3-C4 | 1.537 |
| C4-C5 | 1.531 |
| C5-C6 | 1.505 |
| C6:C7 | 1.394 |
| C7:C8 | 1.392 |
| C8:C9 | 1.390 |
| C9:C10 | 1.391 |
| C10:C11 | 1.390 |
| C3-N12 | 1.489 |
| N12=O13 | 1.206 |
| C11:C6 | 1.395 |

| angle | value (degrees) |
| --- | --- |
| O1-C2-C3 | 123.5 |
| C2-C3-C4 | 109.4 |
| C2-C3-N12 | 107.8 |
| C4-C3-N12 | 106.0 |
| C3-C4-C5 | 112.8 |
| C4-C5-C6 | 112.6 |
| C5-C6-C7 | 121.0 |
| C5-C6-C11 | 120.2 |
| C7-C6-C11 | 118.8 |
| C6-C7-C8 | 120.6 |
| C7-C8-C9 | 120.2 |
| C8-C9-C10 | 119.7 |
| C9-C10-C11 | 120.0 |
| C10-C11-C6 | 120.8 |

**C#C[C@]1(C(=O)N[C@@](C(N)=O)(c2ncncn2)N(C)C)C[C@@H](F)CS1**

| bond | length (Å) |
| --- | --- |
| C1#C2 | 1.206 |
| C2-C3 | 1.458 |
| C3-C4 | 1.544 |
| C4=O5 | 1.212 |
| C4-N6 | 1.356 |
| N6-C7 | 1.449 |
| C7-C8 | 1.561 |
| C8-N9 | 1.346 |
| C8=O10 | 1.212 |
| C7-C11 | 1.532 |
| C11:N12 | 1.328 |
| N12:C13 | 1.333 |
| C13:N14 | 1.327 |
| N14:C15 | 1.334 |
| C15:N16 | 1.328 |
| C7-N17 | 1.461 |
| N17-C18 | 1.466 |
| N17-C19 | 1.461 |
| C3-C20 | 1.532 |
| C20-C21 | 1.514 |
| C21-F22 | 1.385 |
| C21-C23 | 1.515 |
| C23-S24 | 1.809 |
| S24-C3 | 1.866 |
| N16:C11 | 1.333 |

| angle | value (degrees) |
| --- | --- |
| C1-C2-C3 | 179.0 |
| C2-C3-C4 | 113.0 |
| C2-C3-C20 | 112.2 |
| C2-C3-S24 | 108.8 |
| C4-C3-C20 | 110.8 |
| C4-C3-S24 | 106.1 |
| C20-C3-S24 | 105.5 |
| C3-C4-O5 | 120.9 |
| C3-C4-N6 | 114.2 |
| O5-C4-N6 | 124.8 |
| C4-N6-C7 | 123.0 |
| N6-C7-C8 | 110.0 |
| N6-C7-C11 | 107.3 |
| N6-C7-N17 | 115.1 |

**O=[N+]([O-])[C@H]1CCC[C@H](C2CC2)O1**

| bond | length (Å) |
| --- | --- |
| O1=N2 | 1.217 |
| N2-O3 | 1.221 |
| N2-C4 | 1.548 |
| C4-C5 | 1.519 |
| C5-C6 | 1.521 |
| C6-C7 | 1.523 |
| C7-C8 | 1.517 |
| C8-C9 | 1.493 |
| C9-C10 | 1.503 |
| C10-C11 | 1.503 |
| C8-O12 | 1.447 |
| O12-C4 | 1.370 |
| C11-C9 | 1.499 |

| angle | value (degrees) |
| --- | --- |
| O1-N2-O3 | 125.6 |
| O1-N2-C4 | 119.0 |
| O3-N2-C4 | 115.4 |
| N2-C4-C5 | 108.2 |
| N2-C4-O12 | 111.1 |
| C5-C4-O12 | 115.4 |
| C4-C5-C6 | 110.8 |
| C5-C6-C7 | 109.0 |
| C6-C7-C8 | 110.2 |
| C7-C8-C9 | 113.4 |
| C7-C8-O12 | 111.1 |
| C9-C8-O12 | 106.2 |
| C8-C9-C10 | 117.9 |
| C8-C9-C11 | 118.5 |

**O=[N+]([O-])[C@H]1CCC[C@@H](C2CC2)O1**

| bond | length (Å) |
| --- | --- |
| O1=N2 | 1.224 |
| N2-O3 | 1.213 |
| N2-C4 | 1.507 |
| C4-C5 | 1.517 |
| C5-C6 | 1.525 |
| C6-C7 | 1.524 |
| C7-C8 | 1.520 |
| C8-C9 | 1.493 |
| C9-C10 | 1.498 |
| C10-C11 | 1.503 |
| C8-O12 | 1.435 |
| O12-C4 | 1.386 |
| C11-C9 | 1.503 |

| angle | value (degrees) |
| --- | --- |
| O1-N2-O3 | 126.1 |
| O1-N2-C4 | 115.0 |
| O3-N2-C4 | 118.9 |
| N2-C4-C5 | 108.4 |
| N2-C4-O12 | 107.3 |
| C5-C4-O12 | 112.9 |
| C4-C5-C6 | 108.2 |
| C5-C6-C7 | 110.0 |
| C6-C7-C8 | 110.7 |
| C7-C8-C9 | 113.0 |
| C7-C8-O12 | 110.1 |
| C9-C8-O12 | 107.1 |
| C8-C9-C10 | 119.2 |
| C8-C9-C11 | 118.3 |

**C1C[C@H]2NCOC[C@H]2CO1**

| bond | length (Å) |
| --- | --- |
| C1-C2 | 1.520 |
| C2-C3 | 1.523 |
| C3-N4 | 1.461 |
| N4-C5 | 1.448 |
| C5-O6 | 1.403 |
| O6-C7 | 1.419 |
| C7-C8 | 1.522 |
| C8-C9 | 1.522 |
| C9-O10 | 1.417 |
| O10-C1 | 1.416 |
| C8-C3 | 1.533 |

| angle | value (degrees) |
| --- | --- |
| C2-C1-O10 | 110.9 |
| C1-C2-C3 | 111.2 |
| C2-C3-N4 | 110.2 |
| C2-C3-C8 | 110.4 |
| N4-C3-C8 | 107.7 |
| C3-N4-C5 | 111.1 |
| N4-C5-O6 | 110.2 |
| C5-O6-C7 | 110.0 |
| O6-C7-C8 | 111.7 |
| C7-C8-C9 | 111.7 |
| C7-C8-C3 | 109.6 |
| C9-C8-C3 | 110.5 |
| C8-C9-O10 | 111.4 |
| C9-O10-C1 | 110.7 |

**Nc1ccc(CC(F)=C=O)cc1**

| bond | length (Å) |
| --- | --- |
| N1-C2 | 1.397 |
| C2:C3 | 1.394 |
| C3:C4 | 1.390 |
| C4:C5 | 1.390 |
| C5-C6 | 1.510 |
| C6-C7 | 1.489 |
| C7-F8 | 1.356 |
| C7=C9 | 1.320 |
| C9=O10 | 1.168 |
| C5:C11 | 1.394 |
| C11:C12 | 1.385 |
| C12:C2 | 1.398 |

| angle | value (degrees) |
| --- | --- |
| N1-C2-C3 | 120.8 |
| N1-C2-C12 | 120.5 |
| C3-C2-C12 | 118.7 |
| C2-C3-C4 | 120.4 |
| C3-C4-C5 | 121.2 |
| C4-C5-C6 | 121.1 |
| C4-C5-C11 | 118.1 |
| C6-C5-C11 | 120.7 |
| C5-C6-C7 | 112.8 |
| C6-C7-F8 | 117.2 |
| C6-C7-C9 | 124.7 |
| F8-C7-C9 | 118.0 |
| C7-C9-O10 | 177.7 |
| C5-C11-C12 | 121.2 |